Heats of reaction (calculated, gas phase, 298.15 K, ±0.5 to 1.1 kcal/mol)

reaction	type	reaction enthalpy (kcal/mol)	Gibbs energy of reaction (kcal/mol)
C[Si](C)(C)c1nc[nH]n1 + chlorine, ClCl = C[Si](C)(CCl)c1nc[nH]n1 + hydrogen chloride, Cl	chlorination of a saturated carbon	-26.1	-25.7
CNNC(c1cnncn1)c1ncnc(CNC(C)C)n1 + chlorine, ClCl = CNNC(Cl)(c1cnncn1)c1ncnc(CNC(C)C)n1 + hydrogen chloride, Cl	chlorination of a saturated carbon	-26.2	-25.4
CC(C)(C)CC(O)CC#N + methane, C = CCC(C)(C)C + N#CCCO	exchange of groups with methane	6.2	3.5
FC(F)(F)c1cccc(OCS)c1 + chlorine, ClCl = FC(F)(F)c1cc(OCS)ccc1Cl + hydrogen chloride, Cl	chlorination of the aromatic ring	-25.6	-24.8
N#Cc1nccc(F)n1 + nitric acid, O[N+](=O)[O-] = N#Cc1nc(F)cc([N+](=O)[O-])n1 + water, O	nitration of the aromatic ring with nitric acid	-22.4	-21.1
CC(C)c1ccc(-c2ccccc2)cc1 + chlorine, ClCl = CC(C)c1ccc(-c2ccccc2)cc1Cl + hydrogen chloride, Cl	chlorination of the aromatic ring	-29.1	-28.4
CC#CC1CC1C(C)=O + hydrogen, [H][H] = CC#CC1CC1C(C)O	hydrogenation of the C=O bond	-11.7	-1.8
NC(C(=O)OCC1CC1)C1CC1 + hydrogen, [H][H] = CC(C)C(N)C(=O)OCC1CC1	opening of the three-membered ring with hydrogen	-37.7	-29.7
C#Cc1ccnc(C#C)n1 + chlorine, ClCl = C#Cc1cc(Cl)nc(C#C)n1 + hydrogen chloride, Cl	chlorination of the aromatic ring	-30.1	-29.6
NC(=O)C=[O+][O-] + methane, C = C=[O+][O-] + acetamide, CC(N)=O	exchange of groups with methane	8.3	4.8
C=CC([SiH3])NC=CC#CC + water, O = C=CC([SiH3])NCC(O)C#CC	addition of water to the C=C bond	0.1	11.4
CC(=O)CCCCN + hydrogen, [H][H] = CC(O)CCCCN	hydrogenation of the C=O bond	-14.4	-5.0